**Calculated isomers (isolated molecules, 298.15 K)**

C7H14N2O (±0.8 kJ/mol):

isomer: enthalpy above the lowest of these (kJ/mol)
C1CN[C@@H]2CNCO[C@@H]2C1: 0
C1CN[C@@H]2CNCO[C@H]2C1: 3

C6H7NO2S2 (±2 kJ/mol):

CSN(C(=O)O)c1cccs1: 0
CS(=O)(=O)c1ccc(S)nc1: 37
CS(=O)(=O)c1ccc(S)cn1: 49
CS(=O)(=O)c1ncccc1S: 52